## Electron affinities of radicals, computed (isolated molecules, 298.15 K, machine-learned potential, ±0.5 kcal/mol)

radical: anion | electron affinity (kcal/mol)
[CH2]C(=O)C1CCN(C#N)C1: [CH2-]C(=O)C1CCN(C#N)C1 | 56.7
CC(=O)[C]1CCN(C#N)C1: CC(=O)[C-]1CCN(C#N)C1 | 49.3